Conformers of N#C[C@@]1(C(F)F)[C@H](NC(=O)Nc2cnccn2)CO[C@H]1Cl, computed (gas phase, atoms numbered as in the SMILES, hydrogens last, ±0.4 kJ/mol):

conformer	shape	relative energy (kJ/mol)
1	C2-C3-C4-F5 53°; C3-C7-N8-C9 -74°; C7-N8-C9-O10 -4°; N8-C9-N11-C12 -6°; C9-N11-C12-C13 -175°; hydrogen bond N8-H···N17 1.89 Å	0.0
2	C2-C3-C4-F5 -69°; C3-C7-N8-C9 179°; C7-N8-C9-O10 12°; N8-C9-N11-C12 9°; C9-N11-C12-C13 176°; hydrogen bond N8-H···N17 1.91 Å	1.9
3	C2-C3-C4-F5 -60°; C3-C7-N8-C9 81°; C7-N8-C9-O10 5°; N8-C9-N11-C12 7°; C9-N11-C12-C13 178°; hydrogen bond N8-H···N17 1.92 Å	3.7
4	C2-C3-C4-F5 -168°; C3-C7-N8-C9 -76°; C7-N8-C9-O10 5°; N8-C9-N11-C12 1°; C9-N11-C12-C13 180°; hydrogen bond N8-H···N17 1.89 Å	16.2